# Calculated bond lengths and angles (isolated molecules, atoms numbered as in the SMILES, hydrogens last)

## CC(=O)NCC(=O)/N=C\O

bond: length (Å)
C1-C2: 1.500
C2=O3: 1.229
C2-N4: 1.350
N4-C5: 1.441
C5-C6: 1.533
C6=O7: 1.206
C6-N8: 1.387
N8=C9: 1.272
C9-O10: 1.326

angle: value (degrees)
C1-C2-O3: 121.5
C1-C2-N4: 117.1
O3-C2-N4: 121.4
C2-N4-C5: 118.7
N4-C5-C6: 110.9
C5-C6-O7: 121.2
C5-C6-N8: 114.5
O7-C6-N8: 124.1
C6-N8-C9: 121.6
N8-C9-O10: 129.2

## CC(=O)NCC(=O)/N=C/Oc1ccccc1

bond: length (Å)
C1-C2: 1.508
C2=O3: 1.220
C2-N4: 1.355
N4-C5: 1.434
C5-C6: 1.504
C6=O7: 1.212
C6-N8: 1.404
N8=C9: 1.270
C9-O10: 1.330
O10-C11: 1.402
C11:C12: 1.382
C12:C13: 1.391
C13:C14: 1.390
C14:C15: 1.392
C15:C16: 1.389
C16:C11: 1.384

angle: value (degrees)
C1-C2-O3: 122.4
C1-C2-N4: 115.9
O3-C2-N4: 121.7
C2-N4-C5: 120.8
N4-C5-C6: 109.8
C5-C6-O7: 122.9
C5-C6-N8: 112.6
O7-C6-N8: 124.5
C6-N8-C9: 114.9
N8-C9-O10: 123.8
C9-O10-C11: 117.5
O10-C11-C12: 118.0
O10-C11-C16: 119.7
C12-C11-C16: 122.2

## CC(=O)NCC(=O)/N=C\Oc1ccccc1

bond: length (Å)
C1-C2: 1.507
C2=O3: 1.221
C2-N4: 1.357
N4-C5: 1.444
C5-C6: 1.524
C6=O7: 1.204
C6-N8: 1.405
N8=C9: 1.260
C9-O10: 1.350
O10-C11: 1.392
C11:C12: 1.387
C12:C13: 1.392
C13:C14: 1.390
C14:C15: 1.392
C15:C16: 1.390
C16:C11: 1.386

angle: value (degrees)
C1-C2-O3: 121.9
C1-C2-N4: 115.7
O3-C2-N4: 122.4
C2-N4-C5: 122.2
N4-C5-C6: 113.9
C5-C6-O7: 122.3
C5-C6-N8: 114.2
O7-C6-N8: 123.4
C6-N8-C9: 119.1
N8-C9-O10: 122.8
C9-O10-C11: 116.5
O10-C11-C12: 120.4
O10-C11-C16: 117.4
C12-C11-C16: 122.1

## CC(=O)NCC(=O)/N=C\S(C)(=O)=O

bond: length (Å)
C1-C2: 1.507
C2=O3: 1.217
C2-N4: 1.364
N4-C5: 1.435
C5-C6: 1.512
C6=O7: 1.205
C6-N8: 1.416
N8=C9: 1.256
C9-S10: 1.810
S10-C11: 1.760
S10=O12: 1.439
S10=O13: 1.431

angle: value (degrees)
C1-C2-O3: 122.6
C1-C2-N4: 114.9
O3-C2-N4: 122.5
C2-N4-C5: 121.6
N4-C5-C6: 113.8
C5-C6-O7: 124.1
C5-C6-N8: 115.0
O7-C6-N8: 120.5
C6-N8-C9: 124.0
N8-C9-S10: 123.9
C9-S10-C11: 103.7
C9-S10-O12: 106.7
C9-S10-O13: 106.4
C11-S10-O12: 108.2

## CC(=O)NCC(=O)/N=C/[Si](C)(C)C

bond: length (Å)
C1-C2: 1.508
C2=O3: 1.220
C2-N4: 1.355
N4-C5: 1.434
C5-C6: 1.505
C6=O7: 1.210
C6-N8: 1.410
N8=C9: 1.283
C9-Si10: 1.892
Si10-C11: 1.865
Si10-C12: 1.865
Si10-C13: 1.856

angle: value (degrees)
C1-C2-O3: 122.4
C1-C2-N4: 115.9
O3-C2-N4: 121.7
C2-N4-C5: 120.8
N4-C5-C6: 109.6
C5-C6-O7: 123.3
C5-C6-N8: 113.1
O7-C6-N8: 123.6
C6-N8-C9: 117.2
N8-C9-Si10: 120.9
C9-Si10-C11: 106.9
C9-Si10-C12: 107.1
C9-Si10-C13: 108.2
C11-Si10-C12: 110.3